**Vibrations (computed, isolated molecules, harmonic)**

CO[C@@H]1[C@@H]2CCC[C@H]2CCC[C@H]1/C=C\c1ncccn1, C17H24N2O

Harmonic vibrations (cm^-1): 14, 18, 26, 42, 90, 105, 111, 129, 143, 164, 185, 220, 224, 257, 282, 309, 344, 362, 396, 402, 417, 438, 468, 529, 534, 566, 586, 616, 639, 708, 726, 761, 772, 792, 811, 818, 839, 859, 872, 912, 926, 934, 968, 980, 993, 1003, 1007, 1008, 1020, 1024, 1037, 1048, 1070, 1092, 1096, 1100, 1111, 1120, 1135, 1146, 1165, 1173, 1191, 1205, 1209, 1228, 1235, 1242, 1261, 1267, 1272, 1281, 1295, 1302, 1314, 1324, 1331, 1332, 1342, 1352, 1366, 1373, 1384, 1398, 1412, 1416, 1426, 1430, 1470, 1477, 1483, 1487, 1492, 1494, 1498, 1502, 1505, 1521, 1523, 1602, 1621, 1691, 2960, 2994, 2995, 2997, 3009, 3024, 3031, 3041, 3044, 3055, 3058, 3062, 3063, 3080, 3082, 3091, 3108, 3111, 3130, 3137, 3169, 3174, 3187, 3221
Zero-point energy: 1017 kJ/mol
Entropy at 298.15 K (vibrations below 60 cm^-1 counted as 60): 578.6 J/(mol K)
Rotational constants (GHz): 0.794, 0.166, 0.164

CO[C@@H]1[C@@H](C=O)CO[C@@H]1CCNO, C8H15NO4

Harmonic vibrations (cm^-1): 51, 69, 83, 116, 143, 158, 173, 197, 211, 227, 282, 307, 352, 364, 398, 464, 485, 510, 592, 598, 718, 750, 786, 843, 904, 919, 937, 943, 995, 1005, 1024, 1051, 1073, 1094, 1113, 1146, 1150, 1160, 1188, 1195, 1232, 1242, 1251, 1271, 1287, 1301, 1336, 1357, 1371, 1390, 1398, 1410, 1416, 1418, 1448, 1481, 1489, 1491, 1505, 1520, 1523, 1538, 1776, 2896, 2979, 3011, 3018, 3049, 3051, 3066, 3074, 3090, 3096, 3102, 3126, 3149, 3505, 3709
Zero-point energy: 629 kJ/mol
Entropy at 298.15 K (vibrations below 60 cm^-1 counted as 60): 477.0 J/(mol K)
Rotational constants (GHz): 1.059, 0.664, 0.545

CO[C@@H]1[C@H](C=O)CO[C@@H]1CCNO, C8H15NO4

Harmonic vibrations (cm^-1): 26, 37, 68, 95, 127, 161, 180, 182, 200, 211, 256, 307, 318, 346, 384, 415, 458, 502, 536, 558, 710, 763, 823, 840, 882, 923, 932, 957, 975, 988, 1015, 1048, 1080, 1084, 1108, 1140, 1151, 1161, 1192, 1194, 1225, 1228, 1244, 1271, 1280, 1305, 1320, 1344, 1364, 1366, 1396, 1399, 1413, 1420, 1434, 1477, 1483, 1485, 1496, 1506, 1518, 1520, 1775, 2959, 3001, 3007, 3008, 3020, 3025, 3068, 3078, 3092, 3106, 3110, 3120, 3148, 3490, 3841
Zero-point energy: 626 kJ/mol
Entropy at 298.15 K (vibrations below 60 cm^-1 counted as 60): 489.2 J/(mol K)
Rotational constants (GHz): 1.531, 0.429, 0.369

CO[C@@H]1[C@H](C=O)CO[C@H]1CCNO, C8H15NO4

Harmonic vibrations (cm^-1): 42, 54, 78, 98, 116, 140, 180, 192, 212, 244, 256, 278, 317, 337, 368, 406, 452, 465, 544, 566, 689, 732, 824, 862, 870, 928, 934, 965, 973, 1005, 1019, 1046, 1082, 1115, 1123, 1134, 1153, 1170, 1186, 1196, 1210, 1238, 1249, 1266, 1292, 1307, 1328, 1345, 1363, 1371, 1382, 1399, 1407, 1423, 1428, 1479, 1485, 1492, 1507, 1518, 1527, 1548, 1776, 2948, 3013, 3017, 3024, 3033, 3039, 3051, 3090, 3093, 3102, 3103, 3108, 3150, 3469, 3840
Zero-point energy: 627 kJ/mol
Entropy at 298.15 K (vibrations below 60 cm^-1 counted as 60): 488.2 J/(mol K)
Rotational constants (GHz): 1.217, 0.596, 0.454

CO[C@H]1[C@H](C=O)CO[C@@H]1CCNO, C8H15NO4

Harmonic vibrations (cm^-1): 61, 96, 111, 123, 155, 173, 181, 193, 233, 259, 287, 296, 308, 367, 424, 459, 485, 529, 593, 648, 675, 754, 807, 853, 892, 908, 930, 948, 983, 1008, 1030, 1057, 1076, 1095, 1122, 1132, 1148, 1157, 1169, 1190, 1211, 1229, 1257, 1264, 1278, 1302, 1337, 1348, 1376, 1387, 1401, 1410, 1418, 1430, 1449, 1479, 1484, 1489, 1496, 1501, 1515, 1519, 1744, 2960, 3004, 3019, 3020, 3024, 3055, 3062, 3064, 3067, 3092, 3092, 3107, 3143, 3460, 3682
Zero-point energy: 629 kJ/mol
Entropy at 298.15 K (vibrations below 60 cm^-1 counted as 60): 467.6 J/(mol K)
Rotational constants (GHz): 0.956, 0.733, 0.638

CO[C@@H]1[C@@H](CCN(C)c2ccoc2F)CCC[C@H]1NC(C)=O, C16H25FN2O3

Harmonic vibrations (cm^-1): 13, 23, 29, 35, 44, 68, 75, 86, 114, 136, 156, 168, 179, 185, 208, 232, 238, 270, 271, 284, 302, 323, 338, 370, 388, 406, 423, 428, 457, 473, 489, 514, 538, 549, 600, 609, 635, 648, 676, 682, 723, 732, 821, 851, 854, 859, 880, 896, 913, 950, 963, 972, 1004, 1006, 1012, 1044, 1060, 1066, 1084, 1103, 1107, 1117, 1125, 1130, 1145, 1151, 1164, 1176, 1183, 1191, 1198, 1224, 1235, 1247, 1269, 1278, 1280, 1290, 1305, 1315, 1327, 1354, 1354, 1370, 1376, 1386, 1393, 1402, 1405, 1410, 1413, 1419, 1453, 1473, 1481, 1482, 1484, 1492, 1493, 1495, 1505, 1508, 1509, 1514, 1516, 1520, 1538, 1557, 1721, 1740, 2936, 2970, 3004, 3006, 3019, 3022, 3025, 3027, 3034, 3040, 3056, 3061, 3068, 3084, 3094, 3095, 3113, 3121, 3133, 3140, 3142, 3145, 3265, 3303, 3624
Zero-point energy: 1060 kJ/mol
Entropy at 298.15 K (vibrations below 60 cm^-1 counted as 60): 658.0 J/(mol K)
Rotational constants (GHz): 0.440, 0.151, 0.131